Bond dissociation enthalpies, calculated (gas phase, 298.15 K, ±0.02 eV)

NCCC=CC(=O)CCc1ccccc1:

| bond | radicals formed | bond dissociation enthalpy (eV) |
| --- | --- | --- |
| C-H | NCCC=CC(=O)CCc1cc[c]cc1 + [H] (hydrogen atom) | 4.891 |
| C-H | NCCC=CC(=O)CCc1c[c]ccc1 + [H] (hydrogen atom) | 4.879 |
| C-H | NCCC=CC(=O)CCc1[c]cccc1 + [H] (hydrogen atom) | 4.864 |
| C-H | NCC[C]=CC(=O)CCc1ccccc1 + [H] (hydrogen atom) | 4.657 |
| C-H | NCCC=[C]C(=O)CCc1ccccc1 + [H] (hydrogen atom) | 4.627 |
| C-C | [CH2]CC(=O)C=CCCN + [c]1ccccc1 (phenyl radical) | 4.479 |
| C-C | [CH2]CN + [CH]=CC(=O)CCc1ccccc1 | 4.463 |
| N-H | [NH]CCC=CC(=O)CCc1ccccc1 + [H] (hydrogen atom) | 4.338 |
| C-C | [CH]=CCCN + O=[C]CCc1ccccc1 | 4.221 |
| C-H | NCCC=CC(=O)[CH]Cc1ccccc1 + [H] (hydrogen atom) | 4.051 |
| C-H | N[CH]CC=CC(=O)CCc1ccccc1 + [H] (hydrogen atom) | 3.969 |
| C-H | NCCC=CC(=O)C[CH]c1ccccc1 + [H] (hydrogen atom) | 3.878 |
| C-N | [NH2] (amino radical) + [CH2]CC=CC(=O)CCc1ccccc1 | 3.770 |
| C-C | NCCC=C[C]=O + [CH2]Cc1ccccc1 | 3.673 |
| C-H | NC[CH]C=CC(=O)CCc1ccccc1 + [H] (hydrogen atom) | 3.671 |
| C-C | [CH2]C(=O)C=CCCN + [CH2]c1ccccc1 (benzyl radical) | 3.176 |
| C-C | [CH2]N + [CH2]C=CC(=O)CCc1ccccc1 | 2.876 |

NCCC=CC(=O)CCl:

| bond | radicals formed | bond dissociation enthalpy (eV) |
| --- | --- | --- |
| C-H | NCCC=[C]C(=O)CCl + [H] (hydrogen atom) | 4.702 |
| C-H | NCC[C]=CC(=O)CCl + [H] (hydrogen atom) | 4.648 |
| C-C | [CH2]CN + [CH]=CC(=O)CCl | 4.471 |
| N-H | [NH]CCC=CC(=O)CCl + [H] (hydrogen atom) | 4.344 |
| C-C | [CH]=CCCN + O=[C]CCl | 4.198 |
| C-H | N[CH]CC=CC(=O)CCl + [H] (hydrogen atom) | 3.975 |
| C-H | NCCC=CC(=O)[CH]Cl + [H] (hydrogen atom) | 3.952 |
| C-N | [NH2] (amino radical) + [CH2]CC=CC(=O)CCl | 3.749 |
| C-H | NC[CH]C=CC(=O)CCl + [H] (hydrogen atom) | 3.604 |
| C-C | NCCC=C[C]=O + [CH2]Cl | 3.430 |
| C-Cl | [CH2]C(=O)C=CCCN + [Cl] (chlorine atom) | 3.312 |
| C-C | [CH2]N + [CH2]C=CC(=O)CCl | 2.825 |

NCCC=CC(=O)CF:

| bond | radicals formed | bond dissociation enthalpy (eV) |
| --- | --- | --- |
| C-H | NCCC=[C]C(=O)CF + [H] (hydrogen atom) | 4.715 |
| C-H | NCC[C]=CC(=O)CF + [H] (hydrogen atom) | 4.660 |
| C-F | [CH2]C(=O)C=CCCN + [F] (fluorine atom) | 4.527 |
| C-C | [CH2]CN + [CH]=CC(=O)CF | 4.490 |
| N-H | [NH]CCC=CC(=O)CF + [H] (hydrogen atom) | 4.349 |
| C-C | [CH]=CCCN + O=[C]CF | 4.248 |
| C-H | N[CH]CC=CC(=O)CF + [H] (hydrogen atom) | 3.981 |
| C-H | NCCC=CC(=O)[CH]F + [H] (hydrogen atom) | 3.919 |
| C-N | [NH2] (amino radical) + [CH2]CC=CC(=O)CF | 3.744 |
| C-H | NC[CH]C=CC(=O)CF + [H] (hydrogen atom) | 3.582 |
| C-C | NCCC=C[C]=O + [CH2]F | 3.569 |
| C-C | [CH2]N + [CH2]C=CC(=O)CF | 2.804 |

NCCC=CC(=O)CO:

| bond | radicals formed | bond dissociation enthalpy (eV) |
| --- | --- | --- |
| C-H | NCCC=[C]C(=O)CO + [H] (hydrogen atom) | 4.749 |
| O-H | NCCC=CC(=O)C[O] + [H] (hydrogen atom) | 4.706 |
| C-H | NCC[C]=CC(=O)CO + [H] (hydrogen atom) | 4.673 |
| C-C | [CH2]CN + [CH]=CC(=O)CO | 4.455 |
| N-H | [NH]CCC=CC(=O)CO + [H] (hydrogen atom) | 4.360 |
| C-C | [CH]=CCCN + O=[C]CO | 4.335 |
| C-H | N[CH]CC=CC(=O)CO + [H] (hydrogen atom) | 4.007 |
| C-O | [CH2]C(=O)C=CCCN + [OH] (hydroxyl radical) | 3.945 |
| C-N | [NH2] (amino radical) + [CH2]CC=CC(=O)CO | 3.766 |
| C-H | NC[CH]C=CC(=O)CO + [H] (hydrogen atom) | 3.577 |
| C-C | NCCC=C[C]=O + [CH2]O | 3.570 |
| C-H | NCCC=CC(=O)[CH]O + [H] (hydrogen atom) | 3.464 |
| C-C | [CH2]N + [CH2]C=CC(=O)CO | 2.846 |

NCCC=CC(=O)CS:

| bond | radicals formed | bond dissociation enthalpy (eV) |
| --- | --- | --- |
| C-H | NCCC=[C]C(=O)CS + [H] (hydrogen atom) | 4.735 |
| C-H | NCC[C]=CC(=O)CS + [H] (hydrogen atom) | 4.632 |
| C-C | [CH2]CN + [CH]=CC(=O)CS | 4.445 |
| N-H | [NH]CCC=CC(=O)CS + [H] (hydrogen atom) | 4.360 |
| C-C | [CH]=CCCN + O=[C]CS | 4.214 |
| C-H | N[CH]CC=CC(=O)CS + [H] (hydrogen atom) | 3.985 |
| S-H | NCCC=CC(=O)C[S] + [H] (hydrogen atom) | 3.807 |
| C-N | [NH2] (amino radical) + [CH2]CC=CC(=O)CS | 3.769 |
| C-H | NC[CH]C=CC(=O)CS + [H] (hydrogen atom) | 3.614 |
| C-H | NCCC=CC(=O)[CH]S + [H] (hydrogen atom) | 3.493 |
| C-C | NCCC=C[C]=O + [CH2]S | 3.314 |
| C-S | [CH2]C(=O)C=CCCN + [SH] (sulfanyl radical) | 2.983 |
| C-C | [CH2]N + [CH2]C=CC(=O)CS | 2.846 |

O=C(C=CCBr)CBr:

| bond | radicals formed | bond dissociation enthalpy (eV) |
| --- | --- | --- |
| C-H | O=C([C]=CCBr)CBr + [H] (hydrogen atom) | 4.739 |
| C-H | O=C(C=[C]CBr)CBr + [H] (hydrogen atom) | 4.713 |
| C-C | [CH]=CC(=O)CBr + [CH2]Br | 4.373 |
| C-C | O=[C]CBr + [CH]=CCBr | 4.152 |
| C-H | O=C([CH]Br)C=CCBr + [H] (hydrogen atom) | 4.003 |
| C-H | O=C(C=C[CH]Br)CBr + [H] (hydrogen atom) | 3.551 |
| C-C | O=[C]C=CCBr + [CH2]Br | 3.521 |
| C-Br | [CH2]C(=O)C=CCBr + [Br] (bromine atom) | 2.696 |
| C-Br | [CH2]C=CC(=O)CBr + [Br] (bromine atom) | 2.257 |

O=C(C=CCBr)CC(F)(F)F:

| bond | radicals formed | bond dissociation enthalpy (eV) |
| --- | --- | --- |
| C-F | O=C(C=CCBr)C[C](F)F + [F] (fluorine atom) | 5.473 |
| C-H | O=C([C]=CCBr)CC(F)(F)F + [H] (hydrogen atom) | 4.751 |
| C-H | O=C(C=[C]CBr)CC(F)(F)F + [H] (hydrogen atom) | 4.717 |
| C-C | [CH]=CC(=O)CC(F)(F)F + [CH2]Br | 4.356 |
| C-H | O=C([CH]C(F)(F)F)C=CCBr + [H] (hydrogen atom) | 4.236 |
| C-C | O=[C]CC(F)(F)F + [CH]=CCBr | 4.192 |
| C-C | [CH2]C(=O)C=CCBr + F[C](F)F | 3.955 |
| C-C | O=[C]C=CCBr + [CH2]C(F)(F)F | 3.601 |
| C-H | O=C(C=C[CH]Br)CC(F)(F)F + [H] (hydrogen atom) | 3.542 |
| C-Br | [CH2]C=CC(=O)CC(F)(F)F + [Br] (bromine atom) | 2.244 |

O=C(C=CCBr)CC1CC1:

| bond | radicals formed | bond dissociation enthalpy (eV) |
| --- | --- | --- |
| C-H | O=C([C]=CCBr)CC1CC1 + [H] (hydrogen atom) | 4.754 |
| C-H | O=C(C=CCBr)CC1[CH]C1 + [H] (hydrogen atom) | 4.714 |
| C-H | O=C(C=[C]CBr)CC1CC1 + [H] (hydrogen atom) | 4.704 |
| C-H | O=C(C=CCBr)C[C]1CC1 + [H] (hydrogen atom) | 4.608 |
| C-C | [CH]=CC(=O)CC1CC1 + [CH2]Br | 4.344 |
| C-C | O=[C]CC1CC1 + [CH]=CCBr | 4.166 |
| C-C | [CH2]C(=O)C=CCBr + [CH]1CC1 | 3.997 |
| C-H | O=C([CH]C1CC1)C=CCBr + [H] (hydrogen atom) | 3.765 |
| C-H | O=C(C=C[CH]Br)CC1CC1 + [H] (hydrogen atom) | 3.562 |
| C-C | O=[C]C=CCBr + [CH2]C1CC1 | 3.501 |
| C-Br | [CH2]C=CC(=O)CC1CC1 + [Br] (bromine atom) | 2.281 |